A relaxed molecule, calculated positions (Å). Atoms in no particular order

Positions:
C1 0.931 0.823 -1.457
N2 -0.342 -0.329 0.253
N3 -0.118 1.737 -1.728
H4 -1.644 -1.555 2.715
H5 -0.997 0.430 0.308
F6 1.705 0.557 -2.596
O7 0.744 -1.973 1.370
H8 -0.256 -0.919 -1.766
H9 1.604 1.256 -0.719
H10 0.234 2.650 -1.976
H11 -1.453 0.191 2.482
H12 -0.271 -0.729 3.440
C13 -0.085 -1.082 1.358
C14 0.382 -0.504 -0.980
H15 -0.702 1.401 -2.482
H16 1.193 -1.202 -0.793
C17 -0.921 -0.754 2.570

SMILES: CC(=O)NC[C@H](N)F